Bond dissociation enthalpy by substituent (computed, gas phase, 298.15 K, machine-learned potential, ±0.6 kcal/mol):

substituent: molecule, product, bond dissociation enthalpy (kcal/mol)
dimethylamino: CN(C)c1cc(CO)on1, CN(C)c1[c]c(CO)on1 + [H], 120.4
vinyl: C=Cc1cc(CO)on1, C=Cc1[c]c(CO)on1 + [H], 121.1
H: OCc1ccno1, OCc1[c]cno1 + [H], 121.6
acetamido: CC(=O)Nc1cc(CO)on1, CC(=O)Nc1[c]c(CO)on1 + [H], 122.3
acetyl: CC(=O)c1cc(CO)on1, CC(=O)c1[c]c(CO)on1 + [H], 123.0

H: CC(=O)OCNC(=O)c1ccccc1, CC(=O)OCNC(=O)c1c[c]ccc1 + [H], 112.9
mercapto: CC(=O)OC(S)NC(=O)c1ccccc1, CC(=O)OC(S)NC(=O)c1c[c]ccc1 + [H], 112.9
bromo: CC(=O)OC(Br)NC(=O)c1ccccc1, CC(=O)OC(Br)NC(=O)c1c[c]ccc1 + [H], 113.0
acetoxy: CC(=O)OC(NC(=O)c1ccccc1)OC(C)=O, CC(=O)OC(NC(=O)c1c[c]ccc1)OC(C)=O + [H], 113.0
cyano: CC(=O)OC(C#N)NC(=O)c1ccccc1, CC(=O)OC(C#N)NC(=O)c1c[c]ccc1 + [H], 113.1